Vibrations, computed (gas phase, harmonic):

COC(=O)c1ccccc1[C@H](O)[C@H]([C@H]1CC[C@@H](C#N)C1)S(N)(=O)=O, C16H20N2O5S:

Harmonic vibrations (cm^-1): 16, 24, 37, 50, 68, 77, 91, 93, 112, 146, 151, 158, 171, 182, 190, 216, 226, 234, 253, 274, 276, 293, 314, 342, 371, 393, 420, 444, 449, 478, 498, 507, 535, 544, 562, 588, 600, 601, 633, 660, 682, 714, 720, 764, 773, 786, 822, 841, 858, 863, 889, 907, 912, 948, 967, 987, 987, 1002, 1005, 1013, 1052, 1076, 1078, 1080, 1093, 1101, 1123, 1155, 1167, 1173, 1185, 1186, 1194, 1205, 1219, 1226, 1232, 1261, 1277, 1288, 1299, 1307, 1317, 1326, 1335, 1340, 1342, 1355, 1369, 1382, 1387, 1413, 1459, 1479, 1482, 1497, 1498, 1502, 1508, 1520, 1522, 1580, 1621, 1648, 1759, 2289, 3030, 3061, 3068, 3069, 3078, 3084, 3119, 3123, 3125, 3128, 3143, 3151, 3183, 3188, 3205, 3226, 3231, 3521, 3642, 3722
Zero-point energy: 9.653 eV
Entropy at 298.15 K (vibrations below 60 cm^-1 counted as 60): 668.2 J/(mol K)
Rotational constants (GHz): 0.308, 0.170, 0.134

COC(=O)c1ccccc1[C@H](O)[C@H]([C@@H]1CC[C@@H](C#N)C1)S(N)(=O)=O, C16H20N2O5S:

Harmonic vibrations (cm^-1): 11, 20, 38, 51, 67, 78, 89, 109, 117, 150, 157, 172, 178, 192, 198, 226, 234, 247, 254, 272, 288, 300, 317, 339, 374, 385, 411, 426, 449, 485, 492, 509, 540, 543, 557, 592, 599, 617, 635, 658, 680, 692, 721, 768, 787, 798, 822, 840, 851, 869, 898, 908, 921, 942, 953, 979, 988, 1005, 1014, 1025, 1032, 1076, 1085, 1093, 1101, 1112, 1118, 1145, 1164, 1170, 1171, 1185, 1186, 1196, 1210, 1225, 1228, 1246, 1285, 1291, 1294, 1306, 1308, 1322, 1331, 1336, 1344, 1351, 1365, 1377, 1383, 1405, 1458, 1479, 1482, 1497, 1500, 1506, 1508, 1519, 1522, 1580, 1620, 1647, 1758, 2288, 3024, 3044, 3063, 3066, 3068, 3079, 3117, 3124, 3133, 3134, 3151, 3156, 3184, 3189, 3205, 3228, 3232, 3516, 3636, 3724
Zero-point energy: 9.653 eV
Entropy at 298.15 K (vibrations below 60 cm^-1 counted as 60): 663.3 J/(mol K)
Rotational constants (GHz): 0.318, 0.164, 0.137

COC(=O)c1ccccc1[C@H](O)[C@@H]1CN[C@@H](/C=N/O)NC1, C14H19N3O4:

Harmonic vibrations (cm^-1): 22, 34, 45, 48, 66, 94, 101, 144, 157, 171, 177, 194, 207, 242, 254, 256, 291, 313, 356, 357, 380, 404, 416, 425, 433, 455, 503, 519, 548, 562, 599, 638, 648, 666, 679, 728, 776, 810, 816, 826, 833, 869, 902, 910, 920, 947, 962, 980, 1003, 1009, 1010, 1046, 1053, 1079, 1096, 1113, 1128, 1134, 1149, 1167, 1170, 1182, 1186, 1189, 1222, 1227, 1237, 1245, 1272, 1278, 1298, 1306, 1332, 1336, 1351, 1357, 1358, 1386, 1396, 1408, 1453, 1478, 1480, 1481, 1482, 1489, 1497, 1507, 1507, 1510, 1526, 1620, 1647, 1712, 1751, 2922, 2986, 3020, 3034, 3060, 3068, 3083, 3125, 3125, 3153, 3178, 3185, 3194, 3207, 3222, 3490, 3512, 3698, 3843
Zero-point energy: 9.029 eV
Entropy at 298.15 K (vibrations below 60 cm^-1 counted as 60): 605.3 J/(mol K)
Rotational constants (GHz): 0.488, 0.156, 0.145